Bonds broken and formed, computed (gas phase, 298.15 K, bond dissociation enthalpies in kJ/mol, ±2 kJ/mol):

O=CCNC(=O)C[N+](=O)[O-] + O → O=CCNC(=O)O + C[N+](=O)[O-]
Broken: C-C in O=CCNC(=O)C[N+](=O)[O-] 352, O-H in O 496
Formed: C-O in O=CCNC(=O)O 459, C-H in C[N+](=O)[O-] 423
ΔH = 848 - 882 = -34 kJ/mol